## Bond dissociation enthalpy by substituent (calculated, gas phase, 298.15 K, from a machine-learned potential, ±0.02 eV)

substituent: molecule; product; bond dissociation enthalpy (eV)
- 2-furyl: CC=C=Cc1ccco1; C[C]=C=Cc1ccco1 + [H]; 3.413
- 4-cyanophenyl: CC=C=Cc1ccc(C#N)cc1; C[C]=C=Cc1ccc(C#N)cc1 + [H]; 3.505
- vinyl: C=CC=C=CC; C=CC=C=[C]C + [H]; 3.506
- 4-nitrophenyl: CC=C=Cc1ccc([N+](=O)[O-])cc1; C[C]=C=Cc1ccc([N+](=O)[O-])cc1 + [H]; 3.506
- 4-methoxyphenyl: CC=C=Cc1ccc(OC)cc1; C[C]=C=Cc1ccc(OC)cc1 + [H]; 3.508
- 4-chlorophenyl: CC=C=Cc1ccc(Cl)cc1; C[C]=C=Cc1ccc(Cl)cc1 + [H]; 3.511
- 4-fluorophenyl: CC=C=Cc1ccc(F)cc1; C[C]=C=Cc1ccc(F)cc1 + [H]; 3.518
- isopropenyl: C=C(C)C=C=CC; C=C(C)C=C=[C]C + [H]; 3.521
- 4-(trifluoromethyl)phenyl: CC=C=Cc1ccc(C(F)(F)F)cc1; C[C]=C=Cc1ccc(C(F)(F)F)cc1 + [H]; 3.523
- propynyl: CC#CC=C=CC; C[C]=C=CC#CC + [H]; 3.547
- amino: CC=C=CN; C[C]=C=CN + [H]; 3.606
- acetamido: CC=C=CNC(C)=O; C[C]=C=CNC(C)=O + [H]; 3.609
- methylthio: CC=C=CSC; C[C]=C=CSC + [H]; 3.619
- cyano: CC=C=CC#N; C[C]=C=CC#N + [H]; 3.653
- hydroxy: CC=C=CO; C[C]=C=CO + [H]; 3.672
- acetyl: CC=C=CC(C)=O; C[C]=C=CC(C)=O + [H]; 3.677
- cyclopropyl: CC=C=CC1CC1; C[C]=C=CC1CC1 + [H]; 3.696
- methoxycarbonyl: CC=C=CC(=O)OC; C[C]=C=CC(=O)OC + [H]; 3.712
- carboxy: CC=C=CC(=O)O; C[C]=C=CC(=O)O + [H]; 3.720
- dimethylphosphino: CC=C=CP(C)C; C[C]=C=CP(C)C + [H]; 3.721
- trifluoromethoxy: CC=C=COC(F)(F)F; C[C]=C=COC(F)(F)F + [H]; 3.724
- nitro: CC=C=C[N+](=O)[O-]; C[C]=C=C[N+](=O)[O-] + [H]; 3.725
- bromo: CC=C=CBr; C[C]=C=CBr + [H]; 3.738
- fluoro: CC=C=CF; C[C]=C=CF + [H]; 3.744
- cyclobutyl: CC=C=CC1CCC1; C[C]=C=CC1CCC1 + [H]; 3.751
- 2-oxopropyl: CC=C=CCC(C)=O; C[C]=C=CCC(C)=O + [H]; 3.755
- carboxymethyl: CC=C=CCC(=O)O; C[C]=C=CCC(=O)O + [H]; 3.763
- methylsulfinyl: CC=C=CS(C)=O; C[C]=C=CS(C)=O + [H]; 3.765
- methyl: CC=C=CC; C[C]=C=CC + [H]; 3.774
- benzyl: CC=C=CCc1ccccc1; C[C]=C=CCc1ccccc1 + [H]; 3.785
- propargyl: C#CCC=C=CC; C#CCC=C=[C]C + [H]; 3.786
- hydroxymethyl: CC=C=CCO; C[C]=C=CCO + [H]; 3.789
- cyanomethyl: CC=C=CCC#N; C[C]=C=CCC#N + [H]; 3.792
- fluoromethyl: CC=C=CCF; C[C]=C=CCF + [H]; 3.794
- methoxymethyl: CC=C=CCOC; C[C]=C=CCOC + [H]; 3.796
- isopropyl: CC=C=CC(C)C; C[C]=C=CC(C)C + [H]; 3.803
- tert-butyl: CC=C=CC(C)(C)C; C[C]=C=CC(C)(C)C + [H]; 3.805
- silyl: CC=C=C[SiH3]; C[C]=C=C[SiH3] + [H]; 3.807
- difluoromethyl: CC=C=CC(F)F; C[C]=C=CC(F)F + [H]; 3.814
- methylsulfonyl: CC=C=CS(C)(=O)=O; C[C]=C=CS(C)(=O)=O + [H]; 3.819